# Calculated geometry (isolated molecules, Å, at the energy minimum)

## CC(=O)O[C@H](O)C(=O)OCN, C5H9NO5

20
CC(=O)O[C@H](O)C(=O)OCN C5H9NO5
C -0.7974 -1.4075 -2.5935
C 0.1222 -0.9929 -1.4885
O 0.4724 -1.6795 -0.5639
O 0.5183 0.2882 -1.6439
C 1.4765 0.7626 -0.6935
O 2.7237 0.2334 -0.9085
C 1.0328 0.5104 0.7506
O 1.7926 0.0959 1.5881
O -0.2292 0.8595 0.9550
C -0.7184 0.6014 2.3166
N -2.0997 0.8682 2.4089
H -1.6769 -0.7669 -2.5901
H -1.0856 -2.4431 -2.4560
H -0.2973 -1.2768 -3.5503
H 1.4948 1.8342 -0.8818
H 2.8948 -0.3882 -0.1894
H -0.5059 -0.4399 2.5379
H -0.1534 1.2411 2.9879
H -2.6444 0.2688 1.8079
H -2.3198 1.8312 2.2063

Rotational constants (GHz): 1.482, 0.848, 0.638

## C[S@](=O)[C@H](C#N)C[C@H]1CO1, C6H9NO2S

19
C[S@](=O)[C@H](C#N)C[C@H]1CO1 C6H9NO2S
C -2.6700 -0.7784 -1.1542
S -0.9594 -1.3028 -1.0328
O -0.8436 -2.1071 0.2023
C -0.2690 0.3584 -0.6240
C -0.4045 1.1890 -1.8125
N -0.5267 1.8048 -2.7842
C 1.1942 0.2090 -0.1781
C 1.2844 -0.1523 1.2776
C 2.2798 0.4877 2.1323
O 0.9139 0.9144 2.1595
H -3.2468 -1.6672 -1.3966
H -2.9782 -0.3826 -0.1884
H -2.7718 -0.0375 -1.9451
H -0.8683 0.7754 0.1884
H 1.6988 1.1621 -0.3343
H 1.6947 -0.5399 -0.7957
H 0.8867 -1.1176 1.5609
H 2.6164 -0.0154 3.0286
H 2.9693 1.2000 1.6965

Rotational constants (GHz): 1.620, 0.816, 0.613

## C[S@](=O)[C@H](C#N)C[C@@H]1CO1, C6H9NO2S

19
C[S@](=O)[C@H](C#N)C[C@@H]1CO1 C6H9NO2S
C 2.6336 0.6049 -1.6299
S 2.0323 0.7368 0.0551
O 2.5433 -0.4382 0.7904
C 0.2752 0.3278 -0.3319
C -0.2939 1.3991 -1.1373
N -0.7106 2.2802 -1.7612
C -0.4691 0.1164 0.9866
C -1.8680 -0.3651 0.7338
C -2.4466 -1.4510 1.5197
O -1.9563 -1.6863 0.1956
H 2.1379 1.3448 -2.2557
H 3.7015 0.8025 -1.5899
H 2.4519 -0.4084 -1.9829
H 0.2902 -0.6046 -0.9006
H 0.0846 -0.6294 1.5561
H -0.4878 1.0477 1.5558
H -2.5419 0.3429 0.2627
H -3.5208 -1.5213 1.6253
H -1.8555 -1.8988 2.3083

Rotational constants (GHz): 1.743, 0.744, 0.583